Enthalpies of homolysis, calculated (isolated molecules, 298.15 K, from a machine-learned potential, ±2 kJ/mol):

NC(=O)CC(=O)OCO

bond	radicals formed	enthalpy of homolysis (kJ/mol)
C-N	amino radical ([NH2]) + O=[C]CC(=O)OCO	424.2
C-C	N[C]=O + [CH2]C(=O)OCO	348.9
C-C	[CH2]C(N)=O + O=[C]OCO	381.3
C-O	NC(=O)C[C]=O + [O]CO	417.3
C-O	NC(=O)CC([O])=O + [CH2]O	396.3
C-O	[CH2]OC(=O)CC(N)=O + hydroxyl radical ([OH])	420.5
N-H	[NH]C(=O)CC(=O)OCO + hydrogen atom ([H])	478.4
C-H	NC(=O)[CH]C(=O)OCO + hydrogen atom ([H])	388.7
C-H	NC(=O)CC(=O)O[CH]O + hydrogen atom ([H])	412.2
O-H	NC(=O)CC(=O)OC[O] + hydrogen atom ([H])	448.6

NC(=O)CC(=O)OCS

bond	radicals formed	enthalpy of homolysis (kJ/mol)
C-N	amino radical ([NH2]) + O=[C]CC(=O)OCS	425.5
C-C	N[C]=O + [CH2]C(=O)OCS	350.2
C-C	[CH2]C(N)=O + O=[C]OCS	381.9
C-O	NC(=O)C[C]=O + [O]CS	419.9
C-O	NC(=O)CC([O])=O + [CH2]S	356.4
C-S	[CH2]OC(=O)CC(N)=O + sulfanyl radical ([SH])	312.6
N-H	[NH]C(=O)CC(=O)OCS + hydrogen atom ([H])	479.3
C-H	NC(=O)[CH]C(=O)OCS + hydrogen atom ([H])	389.2
C-H	NC(=O)CC(=O)O[CH]S + hydrogen atom ([H])	406.4
S-H	NC(=O)CC(=O)OC[S] + hydrogen atom ([H])	367.2

NC(=O)CC(=O)OC[SiH3]

bond	radicals formed	enthalpy of homolysis (kJ/mol)
C-N	amino radical ([NH2]) + O=[C]CC(=O)OC[SiH3]	426.3
C-C	N[C]=O + [CH2]C(=O)OC[SiH3]	351.2
C-C	[CH2]C(N)=O + O=[C]OC[SiH3]	380.1
C-O	NC(=O)C[C]=O + [O]C[SiH3]	392.9
C-O	NC(=O)CC([O])=O + [CH2][SiH3]	354.2
C-Si	[CH2]OC(=O)CC(N)=O + [SiH3]	342.9
N-H	[NH]C(=O)CC(=O)OC[SiH3] + hydrogen atom ([H])	479.6
C-H	NC(=O)[CH]C(=O)OC[SiH3] + hydrogen atom ([H])	388.9
C-H	NC(=O)CC(=O)O[CH][SiH3] + hydrogen atom ([H])	393.8
Si-H	NC(=O)CC(=O)OC[SiH2] + hydrogen atom ([H])	388.7

NC(=O)CC(=O)OCc1ccccc1

bond	radicals formed	enthalpy of homolysis (kJ/mol)
C-N	amino radical ([NH2]) + O=[C]CC(=O)OCc1ccccc1	427.1
C-C	N[C]=O + [CH2]C(=O)OCc1ccccc1	352.9
C-C	[CH2]C(N)=O + O=[C]OCc1ccccc1	379.3
C-O	NC(=O)C[C]=O + [O]Cc1ccccc1	424.4
C-O	NC(=O)CC([O])=O + benzyl radical ([CH2]c1ccccc1)	330.5
C-C	[CH2]OC(=O)CC(N)=O + phenyl radical ([c]1ccccc1)	428.7
N-H	[NH]C(=O)CC(=O)OCc1ccccc1 + hydrogen atom ([H])	479.2
C-H	NC(=O)[CH]C(=O)OCc1ccccc1 + hydrogen atom ([H])	389.1
C-H	NC(=O)CC(=O)O[CH]c1ccccc1 + hydrogen atom ([H])	377.3
C-H	NC(=O)CC(=O)OCc1[c]cccc1 + hydrogen atom ([H])	472.4
C-H	NC(=O)CC(=O)OCc1c[c]ccc1 + hydrogen atom ([H])	472.1
C-H	NC(=O)CC(=O)OCc1cc[c]cc1 + hydrogen atom ([H])	472.4